**Reaction thermochemistry (computed, isolated molecules, 298.15 K, from a machine-learned potential, ±3 kJ/mol)**

reaction,type,reaction enthalpy (kJ/mol)
CSc1cc(CO)on1 + ClCl → OCc1cc(SCCl)no1 + Cl,chlorination of a saturated carbon,-103.0
CSc1cc(CO)on1 → CSc1cc(C=O)on1 + [H][H],loss of hydrogen from the alcohol,76.5
CSc1cc(CO)on1 + ClCl → CSc1noc(CO)c1Cl + Cl,chlorination of the aromatic ring,-104.6
CSc1cc(CO)on1 + O[N+](=O)[O-] → CSc1noc(CO)c1[N+](=O)[O-] + O,nitration of the aromatic ring with nitric acid,-111.9
CC(=O)Oc1cc2cccc(C(C)C)c2[nH]1 + ClCl → CC(=O)Oc1cc2cccc(C(C)(C)Cl)c2[nH]1 + Cl,chlorination of a saturated carbon,-136.7
CC(=O)Oc1cc2cccc(C(C)C)c2[nH]1 + O[N+](=O)[O-] → CC(=O)Oc1cc2ccc([N+](=O)[O-])c(C(C)C)c2[nH]1 + O,nitration of the aromatic ring with nitric acid,-119.8
CC(=O)Oc1cc2cccc(C(C)C)c2[nH]1 + C → CC(=O)Oc1cc2cccc(C)c2[nH]1 + CCC,exchange of groups with methane,12.4
CC(=O)Oc1cc2cccc(C(C)C)c2[nH]1 + C → CC + CC(C)c1cccc2cc(OC=O)[nH]c12,exchange of groups with methane,44.3
CC(=O)ONc1nccnn1 + ClCl → O=C(CCl)ONc1nccnn1 + Cl,chlorination of a saturated carbon,-92.5
CC(=O)ONc1nccnn1 + O[N+](=O)[O-] → CC(=O)ONc1nncc([N+](=O)[O-])n1 + O,nitration of the aromatic ring with nitric acid,-102.6
CC(=O)ONc1nccnn1 + O[N+](=O)[O-] → CC(=O)ONc1ncc([N+](=O)[O-])nn1 + O,nitration of the aromatic ring with nitric acid,-100.5
CC(=O)ONc1nccnn1 + C → CC + O=CONc1nccnn1,exchange of groups with methane,48.1